Conformers (computed, gas phase, atoms numbered as in the SMILES, hydrogens last, ±0.004 eV)

**O=C(Nc1ncn[nH]1)c1ccco1**

| conformer | shape | energy above the lowest (eV) |
| --- | --- | --- |
| 1 | O1-C2-N3-C4 0°; C2-N3-C4-N5 179°; O1-C2-C9-C10 0°; hydrogen bond N8-H···O1 2.12 Å | 0.000 |
| 2 | O1-C2-N3-C4 0°; C2-N3-C4-N5 180°; O1-C2-C9-C10 180°; hydrogen bond N8-H···O1 2.12 Å | 0.145 |

**c1nc(C2CC2)ncc1C1CC1**

| conformer | shape | energy above the lowest (eV) |
| --- | --- | --- |
| 1 | N2-C3-C4-C5 147°; C8-C9-C10-C11 67° | 0.000 |
| 2 | N2-C3-C4-C5 -33°; C8-C9-C10-C11 72° | 0.002 |
| 3 | N2-C3-C4-C5 -35°; C8-C9-C10-C11 82° | 0.006 |
| 4 | N2-C3-C4-C5 -56°; C8-C9-C10-C11 126° | 0.211 |

**C[C@@H](O[N+](=O)[O-])P(C)C**

| conformer | shape | energy above the lowest (eV) |
| --- | --- | --- |
| 1 | C1-C2-O3-N4 -79°; C2-O3-N4-O5 -5°; C1-C2-P7-C8 -73° | 0.000 |
| 2 | C1-C2-O3-N4 -137°; C2-O3-N4-O5 -175°; C1-C2-P7-C8 -68° | 0.048 |
| 3 | C1-C2-O3-N4 -79°; C2-O3-N4-O5 -4°; C1-C2-P7-C8 171° | 0.057 |
| 4 | C1-C2-O3-N4 -78°; C2-O3-N4-O5 -7°; C1-C2-P7-C8 -46° | 0.105 |
| 5 | C1-C2-O3-N4 -135°; C2-O3-N4-O5 -176°; C1-C2-P7-C8 76° | 0.114 |

**C[C@@H](C[C@@H](O)C#Cc1ccccc1)Oc1nnsn1**

| conformer | shape | energy above the lowest (eV) |
| --- | --- | --- |
| 1 | C1-C2-C3-C4 168°; C2-C3-C4-O5 -85°; C3-C4-O5-H27 63°; C1-C2-O14-C15 92°; C2-O14-C15-N16 168° | 0.000 |
| 2 | C1-C2-C3-C4 169°; C2-C3-C4-O5 -85°; C3-C4-O5-H27 63°; C1-C2-O14-C15 93°; C2-O14-C15-N16 170° | 0.019 |
| 3 | C1-C2-C3-C4 171°; C2-C3-C4-O5 -83°; C3-C4-O5-H27 61°; C1-C2-O14-C15 86°; C2-O14-C15-N16 175° | 0.023 |
| 4 | C1-C2-C3-C4 169°; C2-C3-C4-O5 -84°; C3-C4-O5-H27 61°; C1-C2-O14-C15 90°; C2-O14-C15-N16 -11° | 0.063 |
| 5 | C1-C2-C3-C4 179°; C2-C3-C4-O5 57°; C3-C4-O5-H27 174°; C1-C2-O14-C15 82°; C2-O14-C15-N16 177° | 0.070 |

**C[C@@H](C[C@H](O)C#Cc1ccccc1)Oc1nnsn1**

| conformer | shape | energy above the lowest (eV) |
| --- | --- | --- |
| 1 | C1-C2-C3-C4 -151°; C2-C3-C4-O5 75°; C3-C4-O5-H27 -163°; C1-C2-O14-C15 98°; C2-O14-C15-N16 179° | 0.000 |
| 2 | C1-C2-C3-C4 -153°; C2-C3-C4-O5 76°; C3-C4-O5-H27 -163°; C1-C2-O14-C15 99°; C2-O14-C15-N16 -7° | 0.025 |
| 3 | C1-C2-C3-C4 175°; C2-C3-C4-O5 174°; C3-C4-O5-H27 -76°; C1-C2-O14-C15 86°; C2-O14-C15-N16 180° | 0.041 |
| 4 | C1-C2-C3-C4 176°; C2-C3-C4-O5 172°; C3-C4-O5-H27 -178°; C1-C2-O14-C15 89°; C2-O14-C15-N16 -1° | 0.042 |
| 5 | C1-C2-C3-C4 178°; C2-C3-C4-O5 -179°; C3-C4-O5-H27 -80°; C1-C2-O14-C15 81°; C2-O14-C15-N16 178° | 0.063 |

**CP(C)Cc1cccc(CN)c1**

| conformer | shape | energy above the lowest (eV) |
| --- | --- | --- |
| 1 | C1-P2-C4-C5 -51°; P2-C4-C5-C6 -91°; C8-C9-C10-N11 132°; C9-C10-N11-H26 178° | 0.000 |
| 2 | C1-P2-C4-C5 51°; P2-C4-C5-C6 89°; C8-C9-C10-N11 91°; C9-C10-N11-H26 58° | 0.005 |
| 3 | C1-P2-C4-C5 -51°; P2-C4-C5-C6 90°; C8-C9-C10-N11 40°; C9-C10-N11-H26 66° | 0.009 |
| 4 | C1-P2-C4-C5 -70°; P2-C4-C5-C6 104°; C8-C9-C10-N11 -92°; C9-C10-N11-H26 -58° | 0.009 |
| 5 | C1-P2-C4-C5 170°; P2-C4-C5-C6 75°; C8-C9-C10-N11 -93°; C9-C10-N11-H26 57° | 0.015 |